# Electron affinities of radicals (calculated, isolated molecules, 298.15 K, ±0.5 kcal/mol)

radical: anion; electron affinity (kcal/mol)
- CCN(C([O])=O)C(=O)O: CCN(C(=O)[O-])C(=O)O; 109.1